# Bond dissociation enthalpy by substituent, computed (gas phase, 298.15 K, ±0.5 kcal/mol)

substituent	molecule	product	bond dissociation enthalpy (kcal/mol)
tert-butyl	CC(Cc1ccccc1)CC(C)(C)C	[CH3] + CC(C)(C)C[CH]Cc1ccccc1	85.9
formyl	CC(CC=O)Cc1ccccc1	[CH3] + O=CC[CH]Cc1ccccc1	88.6
H	CC(C)Cc1ccccc1	[CH3] + C[CH]Cc1ccccc1	89.1
vinyl	C=CCC(C)Cc1ccccc1	C=CC[CH]Cc1ccccc1 + [CH3]	89.1
nitro	CC(Cc1ccccc1)C[N+](=O)[O-]	[CH3] + O=[N+]([O-])C[CH]Cc1ccccc1	89.2
amino	CC(CN)Cc1ccccc1	[CH3] + NC[CH]Cc1ccccc1	89.8
fluoro	CC(CF)Cc1ccccc1	[CH3] + FC[CH]Cc1ccccc1	90.1
methoxy	COCC(C)Cc1ccccc1	COC[CH]Cc1ccccc1 + [CH3]	90.2

substituent	molecule	product	bond dissociation enthalpy (kcal/mol)
silyl	CC(=O)NCC(=N)[SiH3]	[CH2]NC(C)=O + N=[C][SiH3]	76.8
dimethylamino	CC(=O)NCC(=N)N(C)C	[CH2]NC(C)=O + CN(C)[C]=N	83.0
4-methoxyphenyl	COc1ccc(C(=N)CNC(C)=O)cc1	COc1ccc([C]=N)cc1 + [CH2]NC(C)=O	83.2
oxiranyl	CC(=O)NCC(=N)C1CO1	[CH2]NC(C)=O + N=[C]C1CO1	84.6
H	CC(=O)NCC=N	[CH2]NC(C)=O + [CH]=N	84.8
methoxy	COC(=N)CNC(C)=O	CO[C]=N + [CH2]NC(C)=O	87.8
carbamoyl	CC(=O)NCC(=N)C(N)=O	[CH2]NC(C)=O + N=[C]C(N)=O	88.8
hydroxy	CC(=O)NCC(=N)O	[CH2]NC(C)=O + N=[C]O	90.5

substituent	molecule	product	bond dissociation enthalpy (kcal/mol)
mercapto	C=Cc1cccc(OCS)c1	C=Cc1cc[c]c(OCS)c1 + [H]	112.4
isopropyl	C=Cc1cccc(OCC(C)C)c1	C=Cc1cc[c]c(OCC(C)C)c1 + [H]	113.1
aminomethyl	C=Cc1cccc(OCCN)c1	C=Cc1cc[c]c(OCCN)c1 + [H]	113.2
hydroxy	C=Cc1cccc(OCO)c1	C=Cc1cc[c]c(OCO)c1 + [H]	113.3
phenyl	C=Cc1cccc(OCc2ccccc2)c1	C=Cc1cc[c]c(OCc2ccccc2)c1 + [H]	113.4
acetoxy	C=Cc1cccc(OCOC(C)=O)c1	C=Cc1cc[c]c(OCOC(C)=O)c1 + [H]	113.5
carbamoyl	C=Cc1cccc(OCC(N)=O)c1	C=Cc1cc[c]c(OCC(N)=O)c1 + [H]	113.7
methoxy	C=Cc1cccc(OCOC)c1	C=Cc1cc[c]c(OCOC)c1 + [H]	113.8